Electron affinities of radicals, computed (isolated molecules, 298.15 K, ±0.02 eV):

radical: anion, electron affinity (eV)
[NH]CC#CCO: [NH-]CC#CCO, 1.163
C=CC1CO[C](C=O)C1: C=CC1CO[C-](C=O)C1, 1.210
[O]OCc1ccccc1: [O-]OCc1ccccc1, 1.526
[CH2]C(=O)Nc1cocc1Cl: [CH2-]C(=O)Nc1cocc1Cl, 1.943
O=C(O)C1[CH]C(=O)N(Cc2ccccc2)C1: O=C(O)C1[CH-]C(=O)N(Cc2ccccc2)C1, 1.967
O=C(O)[C]1CC(=O)N(Cc2ccccc2)C1: O=C(O)[C-]1CC(=O)N(Cc2ccccc2)C1, 2.029
NCC#CC[O]: NCC#CC[O-], 2.131
[CH2]S(=O)(=O)C=CCBr: [CH2-]S(=O)(=O)C=CCBr, 2.549
CCCC([O])(O)C1CCC1: CCCC([O-])(O)C1CCC1, 2.579
CC(=O)[N]c1cocc1Cl: CC(=O)[N-]c1cocc1Cl, 2.814
COCNC(=O)[CH]C(=O)O: COCNC(=O)[CH-]C(=O)O, 3.062
CCC([O])(C[N+](=O)[O-])OC: CCC([O-])(C[N+](=O)[O-])OC, 3.259
[O]C(=O)C1CC(=O)N(Cc2ccccc2)C1: O=C([O-])C1CC(=O)N(Cc2ccccc2)C1, 3.815
COC[N]C(=O)CC(=O)O: COC[N-]C(=O)CC(=O)O, 3.863
COCNC(=O)CC([O])=O: COCNC(=O)CC(=O)[O-], 4.198